Computed conformers (gas phase, atoms numbered as in the SMILES, hydrogens last, ±0.004 eV):

**COc1ccc(/C=C/[N+](=O)[O-])cc1**

| conformer | shape | energy above the lowest (eV) |
| --- | --- | --- |
| 1 | C1-O2-C3-C4 -179°; C5-C6-C7-C8 5°; C7-C8-N9-O10 -179° | 0.000 |
| 2 | C1-O2-C3-C4 180°; C5-C6-C7-C8 -179°; C7-C8-N9-O10 0° | 0.010 |

**COc1ccc(/C=C/c2ccc(F)cc2)cc1**

| conformer | shape | energy above the lowest (eV) |
| --- | --- | --- |
| 1 | C1-O2-C3-C4 0°; C5-C6-C7-C8 179°; C7-C8-C9-C10 1° | 0.000 |
| 2 | C1-O2-C3-C4 180°; C5-C6-C7-C8 167°; C7-C8-C9-C10 168° | 0.009 |

**COc1ccc(/C=C\c2ccc(F)cc2)cc1**

| conformer | shape | energy above the lowest (eV) |
| --- | --- | --- |
| 1 | C1-O2-C3-C4 -1°; C5-C6-C7-C8 40°; C7-C8-C9-C10 -143° | 0.000 |
| 2 | C1-O2-C3-C4 -180°; C5-C6-C7-C8 142°; C7-C8-C9-C10 145° | 0.000 |
| 3 | C1-O2-C3-C4 1°; C5-C6-C7-C8 -143°; C7-C8-C9-C10 39° | 0.001 |

**COc1ccc(/C=C/c2ccc(OC)cc2)cc1**

| conformer | shape | energy above the lowest (eV) |
| --- | --- | --- |
| 1 | C1-O2-C3-C4 0°; C5-C6-C7-C8 173°; C7-C8-C9-C10 -6°; C11-C12-O13-C14 180° | 0.000 |
| 2 | C1-O2-C3-C4 -1°; C5-C6-C7-C8 14°; C7-C8-C9-C10 11°; C11-C12-O13-C14 180° | 0.010 |
| 3 | C1-O2-C3-C4 0°; C5-C6-C7-C8 19°; C7-C8-C9-C10 17°; C11-C12-O13-C14 -180° | 0.013 |

**CP(C)(=O)/C=C/C(=O)O**

| conformer | shape | energy above the lowest (eV) |
| --- | --- | --- |
| 1 | C1-P2-C5-C6 -125°; C5-C6-C7-O8 0°; C6-C7-O9-H18 180° | 0.000 |
| 2 | C1-P2-C5-C6 -125°; C5-C6-C7-O8 180°; C6-C7-O9-H18 180° | 0.028 |
| 3 | C1-P2-C5-C6 55°; C5-C6-C7-O8 180°; C6-C7-O9-H18 180° | 0.135 |
| 4 | C1-P2-C5-C6 56°; C5-C6-C7-O8 0°; C6-C7-O9-H18 180° | 0.137 |
| 5 | C1-P2-C5-C6 -125°; C5-C6-C7-O8 0°; C6-C7-O9-H18 0° | 0.194 |

**CP(C)(=O)/C=C/CO**

| conformer | shape | energy above the lowest (eV) |
| --- | --- | --- |
| 1 | C1-P2-C5-C6 126°; C5-C6-C7-O8 0°; C6-C7-O8-H19 179° | 0.000 |
| 2 | C1-P2-C5-C6 124°; C5-C6-C7-O8 -4°; C6-C7-O8-H19 -67° | 0.002 |
| 3 | C1-P2-C5-C6 128°; C5-C6-C7-O8 127°; C6-C7-O8-H19 -56° | 0.051 |
| 4 | C1-P2-C5-C6 -116°; C5-C6-C7-O8 3°; C6-C7-O8-H19 66° | 0.092 |
| 5 | C1-P2-C5-C6 123°; C5-C6-C7-O8 129°; C6-C7-O8-H19 166° | 0.093 |